**Calculated bond dissociation enthalpies (gas phase, 298.15 K, some bonds left out, machine-learned potential, ±0.02 eV)**

Nc1ccncc1S

bond	radicals formed	bond dissociation enthalpy (eV)
C-N	[NH2] + Sc1[c]ccnc1	4.714
C-S	Nc1[c]cncc1 + [SH]	3.929
N-H	[NH]c1ccncc1S + [H]	4.043
C-H	Nc1[c]cncc1S + [H]	4.916
C-H	Nc1c[c]ncc1S + [H]	4.665
C-H	Nc1ccn[c]c1S + [H]	4.682
S-H	Nc1ccncc1[S] + [H]	3.322

C#Cc1cnn[nH]1

bond	radicals formed	bond dissociation enthalpy (eV)
C-C	[C]#C + [c]1cnn[nH]1	6.386
C-H	[C]#Cc1cnn[nH]1 + [H]	5.659
C-H	C#Cc1[c]nn[nH]1 + [H]	5.225
N-H	C#CC1=CN=N[N]1 + [H]	4.500

O=C(O)C1C=CCCC1

bond	radicals formed	bond dissociation enthalpy (eV)
C-O	O=[C]C1C=CCCC1 + [OH]	4.711
C-C	O=[C]O + [CH]1C=CCCC1	3.311
O-H	[O]C(=O)C1C=CCCC1 + [H]	4.741
C-H	O=C(O)[C]1C=CCCC1 + [H]	3.375
C-H	O=C(O)C1[C]=CCCC1 + [H]	4.800
C-H	O=C(O)C1C=[C]CCC1 + [H]	4.735
C-H	O=C(O)C1C=C[CH]CC1 + [H]	3.654
C-H	O=C(O)C1C=CC[CH]C1 + [H]	4.304
C-H	O=C(O)C1[CH]CCC=C1 + [H]	4.347

ON=CCl

bond	radicals formed	bond dissociation enthalpy (eV)
N-O	[OH] + [N]=CCl	2.750
C-Cl	[CH]=NO + [Cl]	3.894
O-H	[O]N=CCl + [H]	3.749
C-H	ON=[C]Cl + [H]	4.667

[SiH3]C1CC1C=CS

bond	radicals formed	bond dissociation enthalpy (eV)
C-Si	[SiH3] + SC=CC1[CH]C1	4.123
C-C	[SiH3]C1[CH]C1 + [CH]=CS	4.768
C-S	[CH]=CC1CC1[SiH3] + [SH]	3.772
Si-H	[SiH2]C1CC1C=CS + [H]	4.000
C-H	[SiH3][C]1CC1C=CS + [H]	4.444
C-H	[SiH3]C1[CH]C1C=CS + [H]	4.652
C-H	[SiH3]C1C[C]1C=CS + [H]	3.963
C-H	[SiH3]C1CC1[C]=CS + [H]	4.643
C-H	[SiH3]C1CC1C=[C]S + [H]	4.566
S-H	[SiH3]C1CC1C=C[S] + [H]	3.409

[N-]=[N+]=NC1CC(S)CO1

bond	radicals formed	bond dissociation enthalpy (eV)
C-N	[N]=[N+]=[N-] + SC1C[CH]OC1	3.135
C-S	[N-]=[N+]=NC1C[CH]CO1 + [SH]	3.140
C-H	[N-]=[N+]=N[C]1CC(S)CO1 + [H]	3.974
C-H	[N-]=[N+]=NC1[CH]C(S)CO1 + [H]	4.287
C-H	[N-]=[N+]=NC1C[C](S)CO1 + [H]	4.034
S-H	[N-]=[N+]=NC1CC([S])CO1 + [H]	3.800
C-H	[N-]=[N+]=NC1CC(S)[CH]O1 + [H]	4.067

Cc1cnncc1NO

bond	radicals formed	bond dissociation enthalpy (eV)
C-C	[CH3] + ONc1[c]cnnc1	4.505
C-N	Cc1[c]cnnc1 + [NH]O	3.656
N-O	Cc1cnncc1[NH] + [OH]	2.263
C-H	[CH2]c1cnncc1NO + [H]	3.916
C-H	Cc1[c]nncc1NO + [H]	4.713
C-H	Cc1cnn[c]c1NO + [H]	4.726
N-H	Cc1cnncc1[N]O + [H]	3.318
O-H	Cc1cnncc1N[O] + [H]	3.229

O=[N+]([O-])C1OCCCS1

bond	radicals formed	bond dissociation enthalpy (eV)
C-H	O=[N+]([O-])C1O[CH]CCS1 + [H]	4.238
C-H	O=[N+]([O-])C1OC[CH]CS1 + [H]	4.322
C-N	O=[N+][O-] + [CH]1OCCCS1	2.273